Computed enthalpies of homolysis (isolated molecules, 298.15 K, ±0.5 kcal/mol)

**CN(CC(C)(C)C)N=O**

bond: radicals formed, enthalpy of homolysis (kcal/mol)
N-N: C[N]CC(C)(C)C + [N]=O, 45.2
C-N: [CH3] + CC(C)(C)C[N]N=O, 67.8
C-N: C[N]N=O + [CH2]C(C)(C)C, 70.2
C-C: [CH2]N(C)N=O + C[C](C)C, 76.7
C-C: C[C](C)CN(C)N=O + [CH3], 86.9
C-H: [CH2]N(CC(C)(C)C)N=O + [H], 89.5
C-H: CN([CH]C(C)(C)C)N=O + [H], 91.8
C-H: [CH2]C(C)(C)CN(C)N=O + [H], 101.9

**COCC(Oc1ccccc1)c1ccccc1**

C-O: COC[CH]c1ccccc1 + [O]c1ccccc1, 56.8
C-C: [CH2]OC + [CH](Oc1ccccc1)c1ccccc1, 72.8
C-O: [CH3] + [O]CC(Oc1ccccc1)c1ccccc1, 83.5
C-O: C[O] + [CH2]C(Oc1ccccc1)c1ccccc1, 86.5
C-H: COC[C](Oc1ccccc1)c1ccccc1 + [H], 86.6
C-H: CO[CH]C(Oc1ccccc1)c1ccccc1 + [H], 95.3
C-H: [CH2]OCC(Oc1ccccc1)c1ccccc1 + [H], 96.3
C-C: COC[CH]Oc1ccccc1 + [c]1ccccc1, 100.3
C-O: COCC([O])c1ccccc1 + [c]1ccccc1, 101.2
C-H: COCC(Oc1c[c]ccc1)c1ccccc1 + [H], 112.4
C-H: COCC(Oc1[c]cccc1)c1ccccc1 + [H], 112.5
C-H: COCC(Oc1ccccc1)c1[c]cccc1 + [H], 112.6
C-H: COCC(Oc1ccccc1)c1c[c]ccc1 + [H], 112.7
C-H: COCC(Oc1ccccc1)c1cc[c]cc1 + [H], 112.8
C-H: COCC(Oc1cc[c]cc1)c1ccccc1 + [H], 113.6

**C#Cc1cncc(C(C)=O)c1**

C-C: C#Cc1cncc([C]=O)c1 + [CH3], 85.9
C-H: C#Cc1cncc(C([CH2])=O)c1 + [H], 96.6
C-C: C#Cc1c[c]cnc1 + C[C]=O, 97.6
C-H: C#Cc1cn[c]c(C(C)=O)c1 + [H], 106.7
C-H: C#Cc1[c]ncc(C(C)=O)c1 + [H], 108.5
C-H: C#Cc1[c]c(C(C)=O)cnc1 + [H], 113.0
C-H: [C]#Cc1cncc(C(C)=O)c1 + [H], 132.2
C-C: [C]#C + CC(=O)c1c[c]cnc1, 139.5

**O=C1CCCN1c1ccccc1**

C-H: O=C1CC[CH]N1c1ccccc1 + [H], 93.3
C-H: O=C1[CH]CCN1c1ccccc1 + [H], 94.4
C-H: O=C1C[CH]CN1c1ccccc1 + [H], 98.3
C-N: O=C1CCC[N]1 + [c]1ccccc1, 108.7
C-H: O=C1CCCN1c1c[c]ccc1 + [H], 112.5
C-H: O=C1CCCN1c1[c]cccc1 + [H], 112.9
C-H: O=C1CCCN1c1cc[c]cc1 + [H], 113.3

**C=CCCN=C=S**

C-C: [CH2]C=C + [CH2]N=C=S, 66.8
C-N: [CH2]CC=C + [N]=C=S, 75.2
C-H: C=C[CH]CN=C=S + [H], 87.3
C-H: C=CC[CH]N=C=S + [H], 89.7
C-C: [CH]=C + [CH2]CN=C=S, 102.2
C-H: C=[C]CCN=C=S + [H], 108.3
C-H: [CH]=CCCN=C=S + [H], 111.7

**CC(C)c1cccc(S(=O)(=O)NCN(C)C)c1**

N-S: CC(C)c1cccc([S](=O)=O)c1 + CN(C)C[NH], 74.7
C-C: [CH3] + C[CH]c1cccc(S(=O)(=O)NCN(C)C)c1, 76.9
C-N: [CH2]NS(=O)(=O)c1cccc(C(C)C)c1 + C[N]C, 77.7
C-N: C[N]CNS(=O)(=O)c1cccc(C(C)C)c1 + [CH3], 80.7
C-S: CC(C)c1c[c]ccc1 + CN(C)CN[S](=O)=O, 85.4
C-N: CC(C)c1cccc(S([NH])(=O)=O)c1 + [CH2]N(C)C, 86.3
C-H: C[C](C)c1cccc(S(=O)(=O)NCN(C)C)c1 + [H], 86.8
C-H: CC(C)c1cccc(S(=O)(=O)N[CH]N(C)C)c1 + [H], 91.7
C-H: [CH2]N(C)CNS(=O)(=O)c1cccc(C(C)C)c1 + [H], 94.1
C-C: C[CH]C + CN(C)CNS(=O)(=O)c1c[c]ccc1, 101.8
C-H: [CH2]C(C)c1cccc(S(=O)(=O)NCN(C)C)c1 + [H], 101.8
N-H: CC(C)c1cccc(S(=O)(=O)[N]CN(C)C)c1 + [H], 102.7
C-H: CC(C)c1c[c]cc(S(=O)(=O)NCN(C)C)c1 + [H], 112.9
C-H: CC(C)c1[c]ccc(S(=O)(=O)NCN(C)C)c1 + [H], 112.9
C-H: CC(C)c1[c]c(S(=O)(=O)NCN(C)C)ccc1 + [H], 113.3
C-H: CC(C)c1cc[c]c(S(=O)(=O)NCN(C)C)c1 + [H], 114.4